# Torsional energies, calculated (isolated molecules, the rest relaxed at each angle, atoms numbered as in the SMILES, hydrogens last, ±0.4 kJ/mol)

## O=C[C@@H]1N[C@@H]1c1ccncc1

{"o1_c2_c3_n4_angle_degrees": 0, "energy_kj_per_mol": 10}
{"o1_c2_c3_n4_angle_degrees": 15, "energy_kj_per_mol": 10}
{"o1_c2_c3_n4_angle_degrees": 30, "energy_kj_per_mol": 13}
{"o1_c2_c3_n4_angle_degrees": 45, "energy_kj_per_mol": 17}
{"o1_c2_c3_n4_angle_degrees": 60, "energy_kj_per_mol": 20}
{"o1_c2_c3_n4_angle_degrees": 75, "energy_kj_per_mol": 21}
{"o1_c2_c3_n4_angle_degrees": 90, "energy_kj_per_mol": 21}
{"o1_c2_c3_n4_angle_degrees": 105, "energy_kj_per_mol": 20}
{"o1_c2_c3_n4_angle_degrees": 120, "energy_kj_per_mol": 18}
{"o1_c2_c3_n4_angle_degrees": 135, "energy_kj_per_mol": 15}
{"o1_c2_c3_n4_angle_degrees": 150, "energy_kj_per_mol": 11}
{"o1_c2_c3_n4_angle_degrees": 165, "energy_kj_per_mol": 6}
{"o1_c2_c3_n4_angle_degrees": 180, "energy_kj_per_mol": 3}
{"o1_c2_c3_n4_angle_degrees": 195, "energy_kj_per_mol": 0}
{"o1_c2_c3_n4_angle_degrees": 210, "energy_kj_per_mol": 0}
{"o1_c2_c3_n4_angle_degrees": 225, "energy_kj_per_mol": 2}
{"o1_c2_c3_n4_angle_degrees": 240, "energy_kj_per_mol": 6}
{"o1_c2_c3_n4_angle_degrees": 255, "energy_kj_per_mol": 11}
{"o1_c2_c3_n4_angle_degrees": 270, "energy_kj_per_mol": 16}
{"o1_c2_c3_n4_angle_degrees": 285, "energy_kj_per_mol": 19}
{"o1_c2_c3_n4_angle_degrees": 300, "energy_kj_per_mol": 20}
{"o1_c2_c3_n4_angle_degrees": 315, "energy_kj_per_mol": 17}
{"o1_c2_c3_n4_angle_degrees": 330, "energy_kj_per_mol": 14}
{"o1_c2_c3_n4_angle_degrees": 345, "energy_kj_per_mol": 11}

## c1ccc([C@@H]2CN2)cc1

{"c3_c4_c5_c6_angle_degrees": 0, "energy_kj_per_mol": 9}
{"c3_c4_c5_c6_angle_degrees": 15, "energy_kj_per_mol": 6}
{"c3_c4_c5_c6_angle_degrees": 30, "energy_kj_per_mol": 2}
{"c3_c4_c5_c6_angle_degrees": 45, "energy_kj_per_mol": 0}
{"c3_c4_c5_c6_angle_degrees": 60, "energy_kj_per_mol": 0}
{"c3_c4_c5_c6_angle_degrees": 75, "energy_kj_per_mol": 1}
{"c3_c4_c5_c6_angle_degrees": 90, "energy_kj_per_mol": 3}
{"c3_c4_c5_c6_angle_degrees": 105, "energy_kj_per_mol": 5}
{"c3_c4_c5_c6_angle_degrees": 120, "energy_kj_per_mol": 7}
{"c3_c4_c5_c6_angle_degrees": 135, "energy_kj_per_mol": 9}
{"c3_c4_c5_c6_angle_degrees": 150, "energy_kj_per_mol": 10}
{"c3_c4_c5_c6_angle_degrees": 165, "energy_kj_per_mol": 10}
{"c3_c4_c5_c6_angle_degrees": 180, "energy_kj_per_mol": 9}
{"c3_c4_c5_c6_angle_degrees": 195, "energy_kj_per_mol": 6}
{"c3_c4_c5_c6_angle_degrees": 210, "energy_kj_per_mol": 2}
{"c3_c4_c5_c6_angle_degrees": 225, "energy_kj_per_mol": 0}
{"c3_c4_c5_c6_angle_degrees": 240, "energy_kj_per_mol": 0}
{"c3_c4_c5_c6_angle_degrees": 255, "energy_kj_per_mol": 1}
{"c3_c4_c5_c6_angle_degrees": 270, "energy_kj_per_mol": 3}
{"c3_c4_c5_c6_angle_degrees": 285, "energy_kj_per_mol": 5}
{"c3_c4_c5_c6_angle_degrees": 300, "energy_kj_per_mol": 7}
{"c3_c4_c5_c6_angle_degrees": 315, "energy_kj_per_mol": 9}
{"c3_c4_c5_c6_angle_degrees": 330, "energy_kj_per_mol": 10}
{"c3_c4_c5_c6_angle_degrees": 345, "energy_kj_per_mol": 10}

## N#Cc1ccc([C@@H]2COC2=O)cc1

{"c5_c6_c7_c8_angle_degrees": 0, "energy_kj_per_mol": 4}
{"c5_c6_c7_c8_angle_degrees": 15, "energy_kj_per_mol": 4}
{"c5_c6_c7_c8_angle_degrees": 30, "energy_kj_per_mol": 2}
{"c5_c6_c7_c8_angle_degrees": 45, "energy_kj_per_mol": 1}
{"c5_c6_c7_c8_angle_degrees": 60, "energy_kj_per_mol": 0}
{"c5_c6_c7_c8_angle_degrees": 75, "energy_kj_per_mol": 1}
{"c5_c6_c7_c8_angle_degrees": 90, "energy_kj_per_mol": 1}
{"c5_c6_c7_c8_angle_degrees": 105, "energy_kj_per_mol": 1}
{"c5_c6_c7_c8_angle_degrees": 120, "energy_kj_per_mol": 0}
{"c5_c6_c7_c8_angle_degrees": 135, "energy_kj_per_mol": 0}
{"c5_c6_c7_c8_angle_degrees": 150, "energy_kj_per_mol": 1}
{"c5_c6_c7_c8_angle_degrees": 165, "energy_kj_per_mol": 3}
{"c5_c6_c7_c8_angle_degrees": 180, "energy_kj_per_mol": 4}
{"c5_c6_c7_c8_angle_degrees": 195, "energy_kj_per_mol": 4}
{"c5_c6_c7_c8_angle_degrees": 210, "energy_kj_per_mol": 2}
{"c5_c6_c7_c8_angle_degrees": 225, "energy_kj_per_mol": 1}
{"c5_c6_c7_c8_angle_degrees": 240, "energy_kj_per_mol": 0}
{"c5_c6_c7_c8_angle_degrees": 255, "energy_kj_per_mol": 1}
{"c5_c6_c7_c8_angle_degrees": 270, "energy_kj_per_mol": 1}
{"c5_c6_c7_c8_angle_degrees": 285, "energy_kj_per_mol": 1}
{"c5_c6_c7_c8_angle_degrees": 300, "energy_kj_per_mol": 0}
{"c5_c6_c7_c8_angle_degrees": 315, "energy_kj_per_mol": 0}
{"c5_c6_c7_c8_angle_degrees": 330, "energy_kj_per_mol": 1}
{"c5_c6_c7_c8_angle_degrees": 345, "energy_kj_per_mol": 3}

## C/C(Br)=N/O

{"c2_n4_o5_h9_angle_degrees": 0, "energy_kj_per_mol": 5}
{"c2_n4_o5_h9_angle_degrees": 15, "energy_kj_per_mol": 7}
{"c2_n4_o5_h9_angle_degrees": 30, "energy_kj_per_mol": 12}
{"c2_n4_o5_h9_angle_degrees": 45, "energy_kj_per_mol": 19}
{"c2_n4_o5_h9_angle_degrees": 60, "energy_kj_per_mol": 25}
{"c2_n4_o5_h9_angle_degrees": 75, "energy_kj_per_mol": 29}
{"c2_n4_o5_h9_angle_degrees": 90, "energy_kj_per_mol": 29}
{"c2_n4_o5_h9_angle_degrees": 105, "energy_kj_per_mol": 26}
{"c2_n4_o5_h9_angle_degrees": 120, "energy_kj_per_mol": 20}
{"c2_n4_o5_h9_angle_degrees": 135, "energy_kj_per_mol": 13}
{"c2_n4_o5_h9_angle_degrees": 150, "energy_kj_per_mol": 6}
{"c2_n4_o5_h9_angle_degrees": 165, "energy_kj_per_mol": 2}
{"c2_n4_o5_h9_angle_degrees": 180, "energy_kj_per_mol": 0}
{"c2_n4_o5_h9_angle_degrees": 195, "energy_kj_per_mol": 2}
{"c2_n4_o5_h9_angle_degrees": 210, "energy_kj_per_mol": 6}
{"c2_n4_o5_h9_angle_degrees": 225, "energy_kj_per_mol": 13}
{"c2_n4_o5_h9_angle_degrees": 240, "energy_kj_per_mol": 20}
{"c2_n4_o5_h9_angle_degrees": 255, "energy_kj_per_mol": 26}
{"c2_n4_o5_h9_angle_degrees": 270, "energy_kj_per_mol": 29}
{"c2_n4_o5_h9_angle_degrees": 285, "energy_kj_per_mol": 29}
{"c2_n4_o5_h9_angle_degrees": 300, "energy_kj_per_mol": 25}
{"c2_n4_o5_h9_angle_degrees": 315, "energy_kj_per_mol": 19}
{"c2_n4_o5_h9_angle_degrees": 330, "energy_kj_per_mol": 12}
{"c2_n4_o5_h9_angle_degrees": 345, "energy_kj_per_mol": 7}